Vibrations of C[S@@](=O)C[P@@H]OC(F)(F)F, C3H6F3O2PS (computed, gas phase, harmonic)

Vibrational wavenumbers, cm⁻¹: 25, 34, 44, 91, 138, 201, 216, 222, 305, 366, 377, 402, 453, 544, 614, 630, 656, 698, 715, 768, 780, 919, 934, 955, 969, 1011, 1097, 1139, 1187, 1202, 1264, 1310, 1333, 1398, 1453, 1475, 2444, 3032, 3042, 3113, 3150, 3158
Zero-point energy: 262.3 kJ/mol
Entropy at 298.15 K (vibrations below 60 cm^-1 counted as 60): 449.8 J/(mol K)
Rotational constants (GHz): 2.038, 0.490, 0.469